Conformers of Cc1ccc([C@H]2CC[C@@H]2c2ccco2)cc1 (calculated, gas phase, atoms numbered as in the SMILES, hydrogens last, ±0.1 kcal/mol)

| conformer | shape | ΔE (kcal/mol) |
| --- | --- | --- |
| 1 | C4-C5-C6-C7 -159°; C8-C9-C10-C11 126° | 0.00 |
| 2 | C4-C5-C6-C7 140°; C8-C9-C10-C11 134° | 0.05 |
| 3 | C4-C5-C6-C7 43°; C8-C9-C10-C11 -105° | 0.74 |
| 4 | C4-C5-C6-C7 -142°; C8-C9-C10-C11 -7° | 0.82 |
| 5 | C4-C5-C6-C7 30°; C8-C9-C10-C11 -12° | 0.83 |